Computed forces (±0.014 nN), one bond to hydrogen stretched or pressed. Atoms in the order of the SMILES, hydrogens last

molecule	bond	relaxed length (pm)	length (pm)	force on H, away from its neighbour (nN)	energy above the relaxed shape (zJ)
CC#CCC(=O)C[C@H](O)C(C)C	C4–H16	108.8	141.4	-7.178	159
C/C=C\C=N\c1ccncc1	C4–H17	109.2	141.8	-6.908	154
CC(C)c1nccc(S)n1	C6–H18	108.3	95.3	10.645	61
CC(=O)OOCS	C1–H9	108.8	100.0	6.090	24
CO/C(C)=C\C(=O)O	C1–H11	109.0	119.9	-4.198	25
COP(=O)(/C=C/CCc1ccccc1)OC	C10–H26	108.3	99.7	6.173	25